## Conformers of N#C[C@H](N)C[SiH3], computed (gas phase, atoms numbered as in the SMILES, hydrogens last, from a machine-learned potential, ±0.4 kJ/mol)

{"conformer": "1", "shape": "C2-C3-N4-H8 56°; C2-C3-C5-Si6 -61°", "relative_energy_kj_per_mol": 0.0}
{"conformer": "2", "shape": "C2-C3-N4-H8 58°; C2-C3-C5-Si6 60°", "relative_energy_kj_per_mol": 1.8}
{"conformer": "3", "shape": "C2-C3-N4-H8 176°; C2-C3-C5-Si6 72°", "relative_energy_kj_per_mol": 4.5}
{"conformer": "4", "shape": "C2-C3-N4-H8 178°; C2-C3-C5-Si6 -61°", "relative_energy_kj_per_mol": 6.5}
{"conformer": "5", "shape": "C2-C3-N4-H8 178°; C2-C3-C5-Si6 -60°", "relative_energy_kj_per_mol": 7.3}

14
N#C[C@H](N)C[SiH3] conformer 1, 0.0 kJ/mol
N -0.639 2.574 0.745
C -0.032 1.642 0.426
C 0.761 0.473 -0.020
N 1.708 0.805 -1.076
C -0.163 -0.657 -0.472
Si -1.333 -1.327 0.839
H 1.339 0.138 0.844
H 2.317 1.559 -0.787
H 1.208 1.127 -1.896
H 0.476 -1.470 -0.820
H -0.746 -0.320 -1.333
H -2.012 -2.517 0.296
H -0.550 -1.711 2.031
H -2.334 -0.317 1.222

14
N#C[C@H](N)C[SiH3] conformer 2, 1.8 kJ/mol
N -2.620 0.510 0.918
C -1.803 0.047 0.242
C -0.743 -0.571 -0.589
N -0.203 -1.794 -0.013
C 0.378 0.438 -0.861
Si 1.277 1.130 0.642
H -1.211 -0.840 -1.536
H -0.937 -2.475 0.126
H 0.209 -1.609 0.893
H 1.105 -0.057 -1.506
H -0.029 1.284 -1.419
H 2.446 1.893 0.169
H 1.745 0.035 1.517
H 0.387 2.010 1.419

14
N#C[C@H](N)C[SiH3] conformer 3, 4.5 kJ/mol
N -1.572 2.391 -0.655
C -0.659 1.691 -0.549
C 0.526 0.829 -0.404
N 0.555 -0.108 -1.526
C 0.460 0.042 0.907
Si -0.841 -1.325 0.897
H 1.387 1.506 -0.381
H 1.397 -0.667 -1.475
H 0.568 0.383 -2.411
H 0.275 0.726 1.737
H 1.440 -0.407 1.087
H -1.098 -1.702 2.302
H -2.089 -0.842 0.284
H -0.350 -2.518 0.186

14
N#C[C@H](N)C[SiH3] conformer 4, 6.5 kJ/mol
N 2.745 -0.118 -0.600
C 1.751 -0.108 -0.009
C 0.484 -0.069 0.742
N 0.547 -1.082 1.793
C -0.700 -0.350 -0.183
Si -0.948 0.864 -1.598
H 0.393 0.952 1.131
H -0.301 -1.043 2.342
H 1.322 -0.903 2.418
H -0.600 -1.364 -0.576
H -1.607 -0.338 0.428
H -2.190 0.502 -2.306
H 0.189 0.828 -2.533
H -1.084 2.229 -1.050